Computed geometry of C[Si](C)(C)[C@@H](O)C[C@H]1CO1, C7H16O2Si (isolated molecules, Å, at the energy minimum)

Rotational constants (GHz): 1.983, 0.614, 0.584

26
C[Si](C)(C)[C@@H](O)C[C@H]1CO1 C7H16O2Si
H -1.90 -1.47 2.52
Si -0.96 -1.02 0.27
C 2.93 1.90 -0.24
H -1.50 -3.43 0.08
H 3.71 2.64 -0.08
H 3.14 0.91 0.15
H 1.32 0.31 -2.07
H 1.41 -0.37 0.18
H -0.16 -1.22 2.62
C 0.51 0.00 -0.34
C -1.07 -0.87 2.14
C -2.52 -0.37 -0.53
H -2.75 0.64 -0.19
C 0.35 1.49 -0.06
H -0.51 1.86 -0.63
H -0.54 -2.87 -1.29
H -2.40 -0.35 -1.61
H 1.38 3.41 -0.40
O 0.61 -0.26 -1.74
H -1.25 0.16 2.45
C -0.67 -2.80 -0.21
O 2.34 1.93 -1.55
H -3.38 -1.01 -0.29
H 0.13 1.66 0.99
C 1.55 2.34 -0.42
H 0.23 -3.19 0.26